Conformers (computed, gas phase, atoms numbered as in the SMILES, hydrogens last, from a machine-learned potential, ±0.1 kcal/mol)

N#C[C@H]1Cc2ocnc2CCS1:

| conformer | shape | energy above the lowest (kcal/mol) |
| --- | --- | --- |
| 1 | differs in other angles | 0.00 |
| 2 | differs in other angles | 1.50 |
| 3 | differs in other angles | 3.15 |
| 4 | differs in other angles | 3.50 |

CC(=O)Oc1ccc(-c2ccc(Cl)cc2)[nH]1:

| conformer | shape | energy above the lowest (kcal/mol) |
| --- | --- | --- |
| 1 | C1-C2-O4-C5 -178°; C2-O4-C5-C6 175°; C7-C8-C9-C10 157°; hydrogen bond N16-H···O3 2.03 Å | 0.00 |
| 2 | C1-C2-O4-C5 -179°; C2-O4-C5-C6 3°; C7-C8-C9-C10 -156° | 1.93 |
| 3 | C1-C2-O4-C5 -2°; C2-O4-C5-C6 87°; C7-C8-C9-C10 25° | 5.20 |

CCC#CCCc1ccccc1:

| conformer | shape | energy above the lowest (kcal/mol) |
| --- | --- | --- |
| 1 | C4-C5-C6-C7 63°; C5-C6-C7-C8 -91° | 0.00 |
| 2 | C4-C5-C6-C7 63°; C5-C6-C7-C8 84° | 0.07 |
| 3 | C4-C5-C6-C7 -180°; C5-C6-C7-C8 89° | 0.27 |
| 4 | C4-C5-C6-C7 -180°; C5-C6-C7-C8 88° | 0.29 |
| 5 | C4-C5-C6-C7 -61°; C5-C6-C7-C8 -81° | 0.30 |

C=C/C=C(\COC)C(=O)CC#N:

| conformer | shape | energy above the lowest (kcal/mol) |
| --- | --- | --- |
| 1 | C1-C2-C3-C4 180°; C3-C4-C5-O6 119°; C4-C5-O6-C7 -72°; C3-C4-C8-O9 -16°; C4-C8-C10-C11 -64° | 0.00 |
| 2 | C1-C2-C3-C4 179°; C3-C4-C5-O6 63°; C4-C5-O6-C7 68°; C3-C4-C8-O9 176°; C4-C8-C10-C11 -64° | 0.10 |
| 3 | C1-C2-C3-C4 177°; C3-C4-C5-O6 66°; C4-C5-O6-C7 69°; C3-C4-C8-O9 -171°; C4-C8-C10-C11 61° | 0.25 |
| 4 | C1-C2-C3-C4 178°; C3-C4-C5-O6 123°; C4-C5-O6-C7 178°; C3-C4-C8-O9 -12°; C4-C8-C10-C11 -61° | 0.28 |
| 5 | C1-C2-C3-C4 179°; C3-C4-C5-O6 66°; C4-C5-O6-C7 70°; C3-C4-C8-O9 -176°; C4-C8-C10-C11 179° | 1.14 |

CC[C@H](C)c1ccc(C(F)(F)F)cc1:

| conformer | shape | energy above the lowest (kcal/mol) |
| --- | --- | --- |
| 1 | C1-C2-C3-C4 -176°; C2-C3-C5-C6 -119°; C7-C8-C9-F10 -90° | 0.00 |
| 2 | C1-C2-C3-C4 -63°; C2-C3-C5-C6 -115°; C7-C8-C9-F10 -31° | 0.79 |
| 3 | C1-C2-C3-C4 64°; C2-C3-C5-C6 97°; C7-C8-C9-F10 -91° | 1.23 |
| 4 | C1-C2-C3-C4 49°; C2-C3-C5-C6 -175°; C7-C8-C9-F10 -29° | 3.17 |